# Conformers of CS[C@H]1CCCC[C@@H]2CCOC[C@@H]2C1, computed (gas phase, atoms numbered as in the SMILES, hydrogens last, ±0.004 eV)

{"conformer": "1", "shape": "C1-S2-C3-C4 168°; C7 on C8 equatorial; C14 on C13 axial", "relative_energy_ev": 0.000}
{"conformer": "2", "shape": "C1-S2-C3-C4 58°; C7 on C8 equatorial; C14 on C13 axial", "relative_energy_ev": 0.047}
{"conformer": "3", "shape": "C1-S2-C3-C4 -51°; C7 on C8 equatorial; C14 on C13 axial", "relative_energy_ev": 0.128}
{"conformer": "4", "shape": "C1-S2-C3-C4 165°", "relative_energy_ev": 0.246}
{"conformer": "5", "shape": "C1-S2-C3-C4 59°", "relative_energy_ev": 0.279}